Bond lengths and angles (computed, isolated molecules, atoms numbered as in the SMILES, hydrogens last):

CO/C=C/C=C/c1ccncc1

| bond | length (Å) |
| --- | --- |
| C1-O2 | 1.417 |
| O2-C3 | 1.346 |
| C3=C4 | 1.345 |
| C4-C5 | 1.445 |
| C5=C6 | 1.345 |
| C6-C7 | 1.461 |
| C7:C8 | 1.396 |
| C8:C9 | 1.389 |
| C9:N10 | 1.334 |
| N10:C11 | 1.338 |
| C11:C12 | 1.385 |
| C12:C7 | 1.399 |
| C1-H13 | 1.084 |
| C1-H14 | 1.091 |
| C1-H15 | 1.091 |
| C3-H16 | 1.082 |
| C4-H17 | 1.081 |
| C5-H18 | 1.085 |
| C6-H19 | 1.085 |
| C8-H20 | 1.082 |
| C9-H21 | 1.083 |
| C11-H22 | 1.083 |
| C12-H23 | 1.080 |

| angle | value (degrees) |
| --- | --- |
| C1-O2-C3 | 116.0 |
| O2-C3-C4 | 127.8 |
| C3-C4-C5 | 120.8 |
| C4-C5-C6 | 123.8 |
| C5-C6-C7 | 125.9 |
| C6-C7-C8 | 119.7 |
| C6-C7-C12 | 124.0 |
| C8-C7-C12 | 116.3 |
| C7-C8-C9 | 119.8 |
| C8-C9-N10 | 123.9 |
| C9-N10-C11 | 116.2 |
| N10-C11-C12 | 124.3 |
| C11-C12-C7 | 119.5 |

CO/C=C/C=C\c1ccncc1

| bond | length (Å) |
| --- | --- |
| C1-O2 | 1.417 |
| O2-C3 | 1.345 |
| C3=C4 | 1.345 |
| C4-C5 | 1.448 |
| C5=C6 | 1.347 |
| C6-C7 | 1.467 |
| C7:C8 | 1.397 |
| C8:C9 | 1.387 |
| C9:N10 | 1.336 |
| N10:C11 | 1.335 |
| C11:C12 | 1.389 |
| C12:C7 | 1.397 |
| C1-H13 | 1.084 |
| C1-H14 | 1.091 |
| C1-H15 | 1.091 |
| C3-H16 | 1.082 |
| C4-H17 | 1.079 |
| C5-H18 | 1.085 |
| C6-H19 | 1.083 |
| C8-H20 | 1.081 |
| C9-H21 | 1.082 |
| C11-H22 | 1.083 |
| C12-H23 | 1.080 |

| angle | value (degrees) |
| --- | --- |
| C1-O2-C3 | 116.0 |
| O2-C3-C4 | 127.7 |
| C3-C4-C5 | 119.8 |
| C4-C5-C6 | 127.5 |
| C5-C6-C7 | 127.1 |
| C6-C7-C8 | 119.9 |
| C6-C7-C12 | 123.5 |
| C8-C7-C12 | 116.5 |
| C7-C8-C9 | 119.7 |
| C8-C9-N10 | 123.9 |
| C9-N10-C11 | 116.3 |
| N10-C11-C12 | 124.2 |
| C11-C12-C7 | 119.4 |

CO/C=C\C=C\c1ccncc1

| bond | length (Å) |
| --- | --- |
| C1-O2 | 1.419 |
| O2-C3 | 1.354 |
| C3=C4 | 1.342 |
| C4-C5 | 1.443 |
| C5=C6 | 1.346 |
| C6-C7 | 1.461 |
| C7:C8 | 1.396 |
| C8:C9 | 1.389 |
| C9:N10 | 1.334 |
| N10:C11 | 1.338 |
| C11:C12 | 1.385 |
| C12:C7 | 1.399 |
| C1-H13 | 1.084 |
| C1-H14 | 1.091 |
| C1-H15 | 1.091 |
| C3-H16 | 1.084 |
| C4-H17 | 1.081 |
| C5-H18 | 1.083 |
| C6-H19 | 1.085 |
| C8-H20 | 1.082 |
| C9-H21 | 1.083 |
| C11-H22 | 1.083 |
| C12-H23 | 1.080 |

| angle | value (degrees) |
| --- | --- |
| C1-O2-C3 | 114.1 |
| O2-C3-C4 | 122.0 |
| C3-C4-C5 | 123.9 |
| C4-C5-C6 | 123.1 |
| C5-C6-C7 | 125.9 |
| C6-C7-C8 | 119.7 |
| C6-C7-C12 | 123.9 |
| C8-C7-C12 | 116.4 |
| C7-C8-C9 | 119.8 |
| C8-C9-N10 | 123.9 |
| C9-N10-C11 | 116.2 |
| N10-C11-C12 | 124.3 |
| C11-C12-C7 | 119.4 |

COC/C=C/C=C\C(C)(C)C

| bond | length (Å) |
| --- | --- |
| C1-O2 | 1.411 |
| O2-C3 | 1.417 |
| C3-C4 | 1.495 |
| C4=C5 | 1.341 |
| C5-C6 | 1.454 |
| C6=C7 | 1.344 |
| C7-C8 | 1.517 |
| C8-C9 | 1.532 |
| C8-C10 | 1.530 |
| C8-C11 | 1.532 |
| C1-H12 | 1.093 |
| C1-H13 | 1.086 |
| C1-H14 | 1.095 |
| C3-H15 | 1.097 |
| C3-H16 | 1.090 |
| C4-H17 | 1.086 |
| C5-H18 | 1.082 |
| C6-H19 | 1.085 |
| C7-H20 | 1.085 |
| C9-H21 | 1.090 |
| C9-H22 | 1.088 |
| C9-H23 | 1.091 |
| C10-H24 | 1.091 |
| C10-H25 | 1.090 |
| C10-H26 | 1.091 |
| C11-H27 | 1.090 |
| C11-H28 | 1.088 |
| C11-H29 | 1.091 |

| angle | value (degrees) |
| --- | --- |
| C1-O2-C3 | 112.3 |
| O2-C3-C4 | 112.7 |
| C3-C4-C5 | 123.8 |
| C4-C5-C6 | 122.9 |
| C5-C6-C7 | 128.2 |
| C6-C7-C8 | 129.2 |
| C7-C8-C9 | 111.0 |
| C7-C8-C10 | 108.1 |
| C7-C8-C11 | 111.2 |
| C9-C8-C10 | 108.1 |
| C9-C8-C11 | 110.2 |
| C10-C8-C11 | 108.1 |